A distorted molecule: calculated positions (Å) and forces (kJ/mol/Å, ±0.9); atoms in the order of the SMILES, hydrogens last

C=C[C@@H](OC(=O)CN)c1ccco1

Energy above the relaxed shape: 833.5 kJ/mol

atom x y z Fx Fy Fz
C1 -1.229 -0.116 -3.164 -150.1 106.1 -1724.6
C2 -1.386 -0.256 -2.042 -470.4 -200.5 2162.4
C3 -0.311 -0.089 -0.981 328.5 -58.0 111.6
O4 -0.523 1.045 -0.020 -155.0 -93.6 -161.8
C5 0.564 1.718 0.524 -1160.3 -33.9 173.9
O6 1.586 1.353 0.362 1132.7 -243.5 -184.3
C7 0.028 2.630 1.607 -371.9 99.4 -990.5
N8 0.991 3.328 2.062 521.9 661.8 275.7
C9 0.080 -1.497 -0.094 -909.5 888.1 -478.8
C10 1.177 -2.054 0.105 742.5 255.4 -208.8
C11 0.941 -3.037 0.854 -656.8 -1104.3 763.1
C12 -0.640 -3.170 1.045 1139.4 823.3 -502.5
O13 -1.072 -2.021 0.416 140.0 -155.5 6.0
H14 -2.074 -0.260 -3.899 99.5 24.3 74.5
H15 -0.345 0.139 -3.586 262.7 64.0 -123.8
H16 -2.386 -0.443 -1.371 180.7 14.4 -239.8
H17 0.593 0.211 -1.578 -28.9 -54.4 83.2
H18 -0.814 3.298 0.900 216.5 -111.4 175.8
H19 -0.672 2.185 2.113 -293.5 -269.4 366.7
H20 1.526 3.921 1.385 -114.1 -84.8 78.5
H21 1.678 2.811 2.508 131.2 -105.9 116.1
H22 2.173 -1.713 -0.091 0.1 41.2 -58.8
H23 1.454 -3.888 1.409 7.0 161.2 -122.7
H24 -1.171 -3.799 1.433 -592.1 -624.1 408.9